# Vibrations (computed, isolated molecules, harmonic)

## c1ncc(/N=N/c2cnon2)nn1, C5H3N7O

Frequencies (harmonic, cm-1): 10, 70, 91, 104, 224, 230, 348, 362, 382, 538, 543, 632, 638, 653, 708, 778, 813, 852, 898, 904, 942, 946, 1009, 1012, 1046, 1072, 1094, 1146, 1193, 1212, 1279, 1395, 1440, 1450, 1472, 1532, 1567, 1586, 1599, 3212, 3218, 3292
Zero-point energy: 2.696 eV
Entropy at 298.15 K (vibrations below 60 cm^-1 counted as 60): 416.7 J/(mol K)
Rotational constants (GHz): 3.598, 0.350, 0.319

## 1-phenylnaphthalene, c1ccc(-c2cccc3ccccc23)cc1, C16H12

Frequencies (harmonic, cm-1): 49, 75, 85, 166, 184, 247, 290, 313, 406, 412, 440, 474, 499, 526, 564, 579, 623, 625, 659, 707, 714, 746, 774, 792, 805, 816, 844, 863, 881, 924, 938, 976, 979, 989, 992, 1000, 1006, 1017, 1039, 1051, 1075, 1098, 1137, 1161, 1172, 1180, 1199, 1204, 1230, 1273, 1307, 1321, 1349, 1367, 1406, 1429, 1465, 1482, 1495, 1532, 1551, 1622, 1627, 1636, 1652, 1668, 3174, 3175, 3177, 3181, 3182, 3186, 3190, 3198, 3200, 3201, 3207, 3210
Zero-point energy: 6.198 eV
Entropy at 298.15 K (vibrations below 60 cm^-1 counted as 60): 445.5 J/(mol K)
Rotational constants (GHz): 1.074, 0.382, 0.301

## C1C[C@@H]2CCN[C@@H]2CN1, C7H14N2

Frequencies (harmonic, cm-1): 105, 174, 176, 294, 328, 373, 417, 503, 588, 656, 692, 780, 811, 827, 841, 890, 910, 934, 946, 976, 1025, 1036, 1057, 1062, 1086, 1137, 1140, 1182, 1202, 1235, 1244, 1256, 1291, 1316, 1333, 1341, 1353, 1355, 1378, 1395, 1401, 1406, 1445, 1482, 1484, 1497, 1500, 1507, 1538, 2946, 3020, 3025, 3025, 3032, 3045, 3056, 3066, 3075, 3077, 3087, 3104, 3502, 3565
Zero-point energy: 5.798 eV
Entropy at 298.15 K (vibrations below 60 cm^-1 counted as 60): 359.5 J/(mol K)
Rotational constants (GHz): 2.832, 1.532, 1.238

## C1C[C@@H]2CCN[C@H]2CN1, C7H14N2

Frequencies (harmonic, cm-1): 71, 174, 210, 326, 340, 359, 438, 483, 514, 598, 609, 778, 815, 820, 873, 901, 922, 941, 972, 999, 1015, 1039, 1101, 1119, 1137, 1147, 1158, 1178, 1187, 1214, 1246, 1251, 1283, 1299, 1316, 1327, 1346, 1354, 1382, 1392, 1415, 1430, 1446, 1483, 1489, 1502, 1506, 1513, 1534, 2938, 2948, 2964, 3003, 3033, 3035, 3046, 3070, 3076, 3083, 3086, 3108, 3549, 3556
Zero-point energy: 5.793 eV
Entropy at 298.15 K (vibrations below 60 cm^-1 counted as 60): 362.4 J/(mol K)
Rotational constants (GHz): 3.138, 1.392, 1.034

## C[C@@H]1S[C@H](N)O[C@@H]2NCCC[C@]2(C#N)[C@@H]1S(C)(=O)=O, C11H19N3O3S2

Frequencies (harmonic, cm-1): 60, 77, 92, 111, 115, 131, 138, 164, 182, 202, 216, 226, 233, 248, 265, 273, 283, 308, 326, 337, 366, 377, 403, 418, 430, 464, 479, 501, 505, 532, 570, 597, 617, 649, 694, 716, 726, 734, 783, 809, 839, 877, 888, 927, 960, 980, 984, 988, 1000, 1011, 1028, 1058, 1076, 1082, 1113, 1126, 1143, 1159, 1168, 1181, 1198, 1225, 1229, 1239, 1262, 1303, 1308, 1327, 1340, 1346, 1361, 1366, 1381, 1390, 1394, 1400, 1420, 1429, 1442, 1453, 1472, 1479, 1492, 1498, 1503, 1510, 1512, 1659, 2275, 3016, 3037, 3045, 3047, 3050, 3058, 3067, 3075, 3082, 3094, 3110, 3124, 3139, 3166, 3174, 3206, 3522, 3538, 3617
Zero-point energy: 8.513 eV
Entropy at 298.15 K (vibrations below 60 cm^-1 counted as 60): 575.9 J/(mol K)
Rotational constants (GHz): 0.415, 0.328, 0.277

## CC(=O)N[C@@H](c1nnon1)c1c(S(C)(=O)=O)nnc(C)c1C, C11H14N6O4S

Frequencies (harmonic, cm-1): 35, 40, 49, 51, 59, 70, 76, 88, 103, 110, 171, 173, 197, 210, 211, 224, 236, 247, 265, 286, 322, 326, 340, 344, 359, 429, 456, 497, 502, 527, 540, 556, 572, 606, 611, 651, 664, 670, 709, 716, 765, 773, 794, 850, 878, 948, 976, 979, 992, 995, 1006, 1020, 1040, 1052, 1069, 1072, 1077, 1099, 1136, 1176, 1198, 1236, 1258, 1261, 1285, 1336, 1347, 1355, 1362, 1398, 1403, 1409, 1415, 1432, 1447, 1460, 1464, 1480, 1484, 1491, 1491, 1510, 1513, 1539, 1585, 1592, 1597, 1741, 3041, 3048, 3055, 3069, 3095, 3107, 3115, 3130, 3161, 3167, 3172, 3176, 3205, 3624
Zero-point energy: 7.268 eV
Entropy at 298.15 K (vibrations below 60 cm^-1 counted as 60): 646.1 J/(mol K)
Rotational constants (GHz): 0.301, 0.253, 0.236